**Heats of reaction, computed (isolated molecules, 298.15 K, from a machine-learned potential, ±0.02 eV)**

reaction: type, ΔH (eV), ΔG (eV)
- CCC=C(F)F + hydrogen chloride (Cl) -> CCC(Cl)C(F)F: reverse of the loss of hydrogen chloride, -0.819, -0.336
- CCC(Cl)(Cl)C(N)=O + hydrogen chloride (Cl) -> CCC(Cl)C(N)=O + chlorine (ClCl): reverse of the chlorination of a saturated carbon, 1.096, 1.061
- CCCCC(Cl)CC -> CCC(Cl)C1CCC1 + hydrogen ([H][H]): reverse of the opening of the four-membered ring with hydrogen, 1.412, 1.103
- CCC=CC(C)=O + hydrogen chloride (Cl) -> CCC(Cl)CC(C)=O: reverse of the loss of hydrogen chloride, -0.617, -0.167
- CCCCl + 1-propanol (CCCO) -> CCC(Cl)CCO + methane (C): reverse of the exchange of groups with methane, -0.287, -0.190
- CCCCl + CCCc1ccc(F)cc1 -> CCC(Cl)CCc1ccc(F)cc1 + methane (C): reverse of the exchange of groups with methane, -0.302, -0.161
- CCC(Cl)CO + hydrogen chloride (Cl) -> CCC(Cl)CCl + water (O): reverse of the exchange of chlorine for hydroxyl, -0.192, -0.221
- CCC=CO + hydrogen chloride (Cl) -> CCC(Cl)CO: reverse of the loss of hydrogen chloride, -0.615, -0.142
- CCC(O)COC + hydrogen chloride (Cl) -> CCC(Cl)COC + water (O): reverse of the exchange of chlorine for hydroxyl, -0.162, -0.194
- ethane (CC) + CC(Cl)Cl -> CCC(Cl)Cl + methane (C): reverse of the exchange of groups with methane, -0.130, -0.094
- ethane (CC) + CCC(Cl)NC=O -> CCC(Cl)NC(C)=O + methane (C): reverse of the exchange of groups with methane, -0.402, -0.396
- propane (CCC) + FC(F)(F)OCCl -> CCC(Cl)OC(F)(F)F + methane (C): reverse of the exchange of groups with methane, -0.383, -0.301